**Conformers (computed, isolated molecules, atoms numbered as in the SMILES, hydrogens last, from a machine-learned potential, ±0.4 kJ/mol)**

C=C/C=C(/C(=O)[C@@H]1CO1)C1CCC1:

conformer: shape | energy above the lowest (kJ/mol)
1: C1-C2-C3-C4 180°; C3-C4-C5-O6 -148°; C4-C5-C7-C8 55°; C3-C4-C10-C11 -142° | 0.00
2: C1-C2-C3-C4 178°; C3-C4-C5-O6 161°; C4-C5-C7-C8 163°; C3-C4-C10-C11 -113° | 2.27
3: C1-C2-C3-C4 -180°; C3-C4-C5-O6 42°; C4-C5-C7-C8 67°; C3-C4-C10-C11 -148° | 3.41
4: C1-C2-C3-C4 178°; C3-C4-C5-O6 168°; C4-C5-C7-C8 151°; C3-C4-C10-C11 55° | 6.89
5: C1-C2-C3-C4 180°; C3-C4-C5-O6 -31°; C4-C5-C7-C8 -163°; C3-C4-C10-C11 140° | 7.24

C=C/C=C(\C(=O)[C@@H]1CO1)C1CCC1:

1: C1-C2-C3-C4 177°; C3-C4-C5-O6 49°; C4-C5-C7-C8 55°; C3-C4-C10-C11 -135° | 0.00
2: C1-C2-C3-C4 177°; C3-C4-C5-O6 57°; C4-C5-C7-C8 57°; C3-C4-C10-C11 54° | 3.07
3: C1-C2-C3-C4 180°; C3-C4-C5-O6 -32°; C4-C5-C7-C8 -164°; C3-C4-C10-C11 23° | 3.78
4: C1-C2-C3-C4 179°; C3-C4-C5-O6 135°; C4-C5-C7-C8 -161°; C3-C4-C10-C11 -111° | 4.74
5: C1-C2-C3-C4 180°; C3-C4-C5-O6 31°; C4-C5-C7-C8 -131°; C3-C4-C10-C11 80° | 8.41

C=C/C=C(/C(=O)C=C)C(F)(F)F:

1: C1-C2-C3-C4 180°; C3-C4-C5-O6 21°; C4-C5-C7-C8 -177°; C3-C4-C9-F10 101° | 0.00
2: C1-C2-C3-C4 -179°; C3-C4-C5-O6 -147°; C4-C5-C7-C8 -169°; C3-C4-C9-F10 93° | 5.30
3: C1-C2-C3-C4 179°; C3-C4-C5-O6 -45°; C4-C5-C7-C8 -22°; C3-C4-C9-F10 166° | 5.70